# Reaction enthalpies from bond strengths, calculated (gas phase, 298.15 K, bond dissociation enthalpies in kcal/mol, ±0.5 kcal/mol)

CC(C)(Br)CF + Cl -> CC(C)(Br)C(F)Cl + [H][H]
Broken: C-H in CC(C)(Br)CF 98.1, Cl-H in Cl 103.0
Formed: C-Cl in CC(C)(Br)C(F)Cl 81.9, H-H in [H][H] 104.1
ΔH = 201.1 - 186.0 = 15.1 kcal/mol

CS(=O)(=O)CCC(=O)O + OO -> CO + O=C(O)CCS(=O)(=O)O
Broken: C-S in CS(=O)(=O)CCC(=O)O 71.9, O-O in OO 50.1
Formed: C-O in CO 91.8, S-O in O=C(O)CCS(=O)(=O)O 92.8
ΔH = 122.0 - 184.6 = -62.6 kcal/mol